Bond lengths and angles, computed (isolated molecules, atoms numbered as in the SMILES, hydrogens last):

**O=C(O)[C@H]1CC[C@H](C(=O)O)CC1**

{"bond": "O1=C2", "length_angstrom": 1.204}
{"bond": "C2-O3", "length_angstrom": 1.351}
{"bond": "C2-C4", "length_angstrom": 1.505}
{"bond": "C4-C5", "length_angstrom": 1.523}
{"bond": "C5-C6", "length_angstrom": 1.523}
{"bond": "C6-C7", "length_angstrom": 1.535}
{"bond": "C7-C8", "length_angstrom": 1.505}
{"bond": "C8=O9", "length_angstrom": 1.204}
{"bond": "C8-O10", "length_angstrom": 1.351}
{"bond": "C7-C11", "length_angstrom": 1.523}
{"bond": "C11-C12", "length_angstrom": 1.523}
{"bond": "C12-C4", "length_angstrom": 1.535}

{"angle": "O1-C2-O3", "value_degrees": 122.3}
{"angle": "O1-C2-C4", "value_degrees": 125.9}
{"angle": "O3-C2-C4", "value_degrees": 111.7}
{"angle": "C2-C4-C5", "value_degrees": 111.3}
{"angle": "C2-C4-C12", "value_degrees": 109.2}
{"angle": "C5-C4-C12", "value_degrees": 110.7}
{"angle": "C4-C5-C6", "value_degrees": 111.0}
{"angle": "C5-C6-C7", "value_degrees": 110.8}
{"angle": "C6-C7-C8", "value_degrees": 109.5}
{"angle": "C6-C7-C11", "value_degrees": 110.8}
{"angle": "C8-C7-C11", "value_degrees": 111.2}
{"angle": "C7-C8-O9", "value_degrees": 126.0}
{"angle": "C7-C8-O10", "value_degrees": 111.7}
{"angle": "O9-C8-O10", "value_degrees": 122.3}

**C=NC[S@@](C)=O**

{"bond": "C1=N2", "length_angstrom": 1.273}
{"bond": "N2-C3", "length_angstrom": 1.435}
{"bond": "C3-S4", "length_angstrom": 1.832}
{"bond": "S4-C5", "length_angstrom": 1.795}
{"bond": "S4=O6", "length_angstrom": 1.482}

{"angle": "C1-N2-C3", "value_degrees": 115.1}
{"angle": "N2-C3-S4", "value_degrees": 109.9}
{"angle": "C3-S4-C5", "value_degrees": 97.3}
{"angle": "C3-S4-O6", "value_degrees": 105.9}
{"angle": "C5-S4-O6", "value_degrees": 106.7}

**N#Cc1cc(-c2ccccc2)nc(C(F)(F)F)c1**

{"bond": "N1#C2", "length_angstrom": 1.157}
{"bond": "C2-C3", "length_angstrom": 1.436}
{"bond": "C3:C4", "length_angstrom": 1.387}
{"bond": "C4:C5", "length_angstrom": 1.401}
{"bond": "C5-C6", "length_angstrom": 1.478}
{"bond": "C6:C7", "length_angstrom": 1.397}
{"bond": "C7:C8", "length_angstrom": 1.388}
{"bond": "C8:C9", "length_angstrom": 1.391}
{"bond": "C9:C10", "length_angstrom": 1.390}
{"bond": "C10:C11", "length_angstrom": 1.389}
{"bond": "C5:N12", "length_angstrom": 1.337}
{"bond": "N12:C13", "length_angstrom": 1.329}
{"bond": "C13-C14", "length_angstrom": 1.513}
{"bond": "C14-F15", "length_angstrom": 1.332}
{"bond": "C14-F16", "length_angstrom": 1.331}
{"bond": "C14-F17", "length_angstrom": 1.337}
{"bond": "C13:C18", "length_angstrom": 1.383}
{"bond": "C18:C3", "length_angstrom": 1.396}
{"bond": "C11:C6", "length_angstrom": 1.396}

{"angle": "N1-C2-C3", "value_degrees": 179.8}
{"angle": "C2-C3-C4", "value_degrees": 120.1}
{"angle": "C2-C3-C18", "value_degrees": 120.2}
{"angle": "C4-C3-C18", "value_degrees": 119.7}
{"angle": "C3-C4-C5", "value_degrees": 119.0}
{"angle": "C4-C5-C6", "value_degrees": 121.7}
{"angle": "C4-C5-N12", "value_degrees": 121.3}
{"angle": "C6-C5-N12", "value_degrees": 116.9}
{"angle": "C5-C6-C7", "value_degrees": 119.5}
{"angle": "C5-C6-C11", "value_degrees": 121.3}
{"angle": "C7-C6-C11", "value_degrees": 119.2}
{"angle": "C6-C7-C8", "value_degrees": 120.3}
{"angle": "C7-C8-C9", "value_degrees": 120.2}
{"angle": "C8-C9-C10", "value_degrees": 119.8}

**C/C(=C/c1ccc(C)cc1)c1ccncc1**

{"bond": "C1-C2", "length_angstrom": 1.503}
{"bond": "C2=C3", "length_angstrom": 1.344}
{"bond": "C3-C4", "length_angstrom": 1.471}
{"bond": "C4:C5", "length_angstrom": 1.396}
{"bond": "C5:C6", "length_angstrom": 1.391}
{"bond": "C6:C7", "length_angstrom": 1.392}
{"bond": "C7-C8", "length_angstrom": 1.502}
{"bond": "C7:C9", "length_angstrom": 1.397}
{"bond": "C9:C10", "length_angstrom": 1.386}
{"bond": "C2-C11", "length_angstrom": 1.482}
{"bond": "C11:C12", "length_angstrom": 1.394}
{"bond": "C12:C13", "length_angstrom": 1.388}
{"bond": "C13:N14", "length_angstrom": 1.337}
{"bond": "N14:C15", "length_angstrom": 1.335}
{"bond": "C15:C16", "length_angstrom": 1.390}
{"bond": "C10:C4", "length_angstrom": 1.400}
{"bond": "C16:C11", "length_angstrom": 1.394}

{"angle": "C1-C2-C3", "value_degrees": 121.0}
{"angle": "C1-C2-C11", "value_degrees": 115.4}
{"angle": "C3-C2-C11", "value_degrees": 123.7}
{"angle": "C2-C3-C4", "value_degrees": 128.5}
{"angle": "C3-C4-C5", "value_degrees": 118.9}
{"angle": "C3-C4-C10", "value_degrees": 123.2}
{"angle": "C5-C4-C10", "value_degrees": 117.9}
{"angle": "C4-C5-C6", "value_degrees": 121.1}
{"angle": "C5-C6-C7", "value_degrees": 120.9}
{"angle": "C6-C7-C8", "value_degrees": 121.5}
{"angle": "C6-C7-C9", "value_degrees": 118.0}
{"angle": "C8-C7-C9", "value_degrees": 120.6}
{"angle": "C7-C9-C10", "value_degrees": 121.3}
{"angle": "C9-C10-C4", "value_degrees": 120.7}

**CC(C)(C)/C(COC(F)(F)F)=N\O**

{"bond": "C1-C2", "length_angstrom": 1.534}
{"bond": "C2-C3", "length_angstrom": 1.531}
{"bond": "C2-C4", "length_angstrom": 1.534}
{"bond": "C2-C5", "length_angstrom": 1.525}
{"bond": "C5-C6", "length_angstrom": 1.501}
{"bond": "C6-O7", "length_angstrom": 1.446}
{"bond": "O7-C8", "length_angstrom": 1.337}
{"bond": "C8-F9", "length_angstrom": 1.341}
{"bond": "C8-F10", "length_angstrom": 1.320}
{"bond": "C8-F11", "length_angstrom": 1.337}
{"bond": "C5=N12", "length_angstrom": 1.283}
{"bond": "N12-O13", "length_angstrom": 1.395}

{"angle": "C1-C2-C3", "value_degrees": 108.3}
{"angle": "C1-C2-C4", "value_degrees": 110.5}
{"angle": "C1-C2-C5", "value_degrees": 109.0}
{"angle": "C3-C2-C4", "value_degrees": 107.4}
{"angle": "C3-C2-C5", "value_degrees": 111.0}
{"angle": "C4-C2-C5", "value_degrees": 110.6}
{"angle": "C2-C5-C6", "value_degrees": 121.5}
{"angle": "C2-C5-N12", "value_degrees": 127.9}
{"angle": "C6-C5-N12", "value_degrees": 110.6}
{"angle": "C5-C6-O7", "value_degrees": 107.0}
{"angle": "C6-O7-C8", "value_degrees": 114.6}
{"angle": "O7-C8-F9", "value_degrees": 112.5}
{"angle": "O7-C8-F10", "value_degrees": 108.5}
{"angle": "O7-C8-F11", "value_degrees": 112.7}